Geometry and vibrations (calculated, isolated molecules, Å, at the energy minimum)

O[C@H]1CC=CCC1, C6H10O

17
O[C@H]1CC=CCC1
H 0.5595 -1.6474 -0.8163
C -0.0707 -0.1795 1.3419
C 1.1529 -0.2902 0.4410
H -1.4983 -1.4897 0.3857
C -0.2360 0.8412 -1.3012
H 0.0085 -0.8951 2.1593
C 1.1098 0.7892 -0.6324
H -2.2175 -0.0891 1.1263
H -0.0890 0.8230 1.7763
H 2.0620 -0.1871 1.0318
H -2.2671 0.3455 -1.3259
H 1.8888 0.5861 -1.3688
H 1.3436 1.7611 -0.1885
C -1.3525 -0.4175 0.5481
O 1.2427 -1.5861 -0.1430
C -1.3350 0.2907 -0.7765
H -0.3016 1.3449 -2.2577

Harmonic vibrations (cm^-1): 139, 202, 328, 365, 388, 402, 545, 598, 666, 777, 815, 884, 913, 926, 987, 1000, 1004, 1053, 1099, 1105, 1162, 1200, 1210, 1266, 1307, 1347, 1363, 1389, 1392, 1425, 1439, 1474, 1486, 1497, 1697, 3022, 3027, 3039, 3069, 3077, 3085, 3100, 3153, 3175, 3809
Zero-point energy: 397 kJ/mol
Entropy at 298.15 K (vibrations below 60 cm^-1 counted as 60): 330.6 J/(mol K)
Rotational constants (GHz): 3.604, 2.925, 2.195

CC(=O)O/C=C/[C@H](C=O)[N+](=O)[O-], C6H7NO5

19
CC(=O)O/C=C/[C@H](C=O)[N+](=O)[O-]
N -3.1281 0.0493 -0.3038
H 4.4949 1.5873 -0.4612
H -0.6631 -0.9815 -1.1543
C -2.3153 -1.8997 0.9406
O -3.3393 -0.5558 -1.3452
O -2.0416 -2.3229 2.0303
O 2.3836 1.7417 0.9986
H -2.7778 -2.5185 0.1557
C 2.4990 1.0727 0.0135
H 4.0468 -0.0935 -0.8461
C -0.7242 -0.4120 -0.2376
H 0.3046 0.8868 1.1151
H 3.4680 1.2115 -1.8702
C -1.9935 -0.4602 0.5434
O 1.4844 0.2921 -0.4874
C 3.7138 0.9424 -0.8454
O -3.7604 1.0031 0.1108
C 0.3085 0.2941 0.2120
H -1.9603 0.1630 1.4314

Harmonic vibrations (cm^-1): 29, 40, 44, 70, 86, 98, 104, 192, 219, 232, 308, 374, 386, 440, 513, 552, 593, 654, 722, 762, 857, 911, 924, 976, 1004, 1012, 1072, 1077, 1153, 1166, 1243, 1247, 1266, 1310, 1364, 1381, 1404, 1412, 1479, 1486, 1616, 1725, 1789, 1834, 2983, 3068, 3143, 3148, 3188, 3204, 3219
Zero-point energy: 353 kJ/mol
Entropy at 298.15 K (vibrations below 60 cm^-1 counted as 60): 481.6 J/(mol K)
Rotational constants (GHz): 1.660, 0.397, 0.364

CC(=O)O/C=C\[C@H](C=O)[N+](=O)[O-], C6H7NO5

19
CC(=O)O/C=C\[C@H](C=O)[N+](=O)[O-]
H 1.9350 -1.4027 -2.2987
H 3.1127 -2.5054 -1.5372
C 0.8732 0.3544 1.0207
H 1.6837 0.3213 1.7307
O 1.0207 -0.4376 -0.0914
C 2.1581 -2.0060 -1.4217
C -0.2376 1.0706 1.1564
O -2.7408 -0.3951 -0.9643
C -1.3006 1.0609 0.1215
N -2.0733 -0.2454 0.0492
C -2.3484 2.1560 0.3041
H 1.3613 -2.7393 -1.3128
H -0.3751 1.6812 2.0339
O -2.1531 3.1228 0.9884
H -0.9012 1.1602 -0.8885
O -2.0199 -1.0132 0.9879
H -3.2840 2.0014 -0.2548
O 3.0921 -1.0447 0.5821
C 2.1973 -1.1394 -0.2055

Harmonic vibrations (cm^-1): 18, 38, 44, 71, 88, 108, 126, 188, 212, 263, 292, 413, 442, 468, 590, 623, 632, 672, 702, 736, 789, 848, 927, 964, 964, 1003, 1055, 1072, 1101, 1166, 1240, 1242, 1264, 1295, 1376, 1396, 1412, 1427, 1479, 1487, 1620, 1721, 1793, 1836, 2988, 3067, 3085, 3142, 3187, 3231, 3249
Zero-point energy: 354 kJ/mol
Entropy at 298.15 K (vibrations below 60 cm^-1 counted as 60): 474.3 J/(mol K)
Rotational constants (GHz): 1.608, 0.531, 0.448

FC(F)(F)O[C@H]1CCCCNCC1, C8H14F3NO

27
FC(F)(F)O[C@H]1CCCCNCC1
C 0.1673 1.9080 0.1941
C -0.5356 -0.5602 2.3593
C -0.8736 -1.1660 0.9990
C 0.2964 -1.2647 -3.2992
N 0.5887 1.5063 1.5362
H 1.0179 2.2928 1.9948
H 0.2654 -2.2499 -0.4663
H -1.2397 -2.1777 1.1743
O 1.0064 -0.8273 -2.2656
H 0.7365 1.6588 -1.8581
H -1.4324 1.3804 2.1612
H -1.3050 -0.8620 3.0743
F 1.1190 -1.7877 -4.1932
H 0.4282 2.9558 0.0374
C 0.2284 -0.2690 -1.1614
H -1.7155 -0.6245 0.5556
H 0.4095 -0.9786 2.7124
C -0.4474 0.9560 2.4031
C 0.2869 -1.2621 -0.0090
H 1.2465 -1.1656 0.5002
H -0.2195 1.2532 3.4274
F -0.6022 -2.2047 -2.9609
H 1.8841 0.9912 -0.7008
C 0.8217 1.1034 -0.9220
H -0.9236 1.8493 0.1068
H -0.8059 -0.1673 -1.4978
F -0.4023 -0.2878 -3.9018

Harmonic vibrations (cm^-1): 28, 39, 62, 101, 142, 189, 244, 261, 286, 310, 355, 394, 432, 451, 471, 491, 514, 632, 652, 668, 693, 751, 822, 847, 858, 884, 904, 947, 1016, 1020, 1036, 1069, 1077, 1121, 1155, 1166, 1167, 1185, 1202, 1250, 1257, 1278, 1300, 1319, 1336, 1337, 1361, 1374, 1388, 1396, 1404, 1412, 1426, 1436, 1480, 1482, 1485, 1494, 1499, 1504, 1510, 2957, 2997, 3018, 3026, 3042, 3051, 3058, 3066, 3071, 3075, 3078, 3099, 3109, 3587
Zero-point energy: 596 kJ/mol
Entropy at 298.15 K (vibrations below 60 cm^-1 counted as 60): 464.0 J/(mol K)
Rotational constants (GHz): 1.667, 0.409, 0.361

C[S@](=O)[C@H]1CC[C@@H]1c1ccc(C(F)(F)F)cc1, C12H13F3OS

30
C[S@](=O)[C@H]1CC[C@@H]1c1ccc(C(F)(F)F)cc1
H -0.0376 4.6031 0.4479
H 1.5605 2.8977 1.6268
H 1.2363 -0.4610 -1.5929
F -0.3832 -5.4013 -1.3473
H 2.7798 0.7172 1.6377
C 0.5733 -1.1125 -1.0386
H 2.1453 3.0575 -0.0534
H -0.9749 -1.3844 1.9541
O -0.9074 2.7923 2.4025
S -1.2077 2.5944 0.9616
F -2.4227 -4.7617 -1.1111
H 0.1218 1.7546 -0.8320
C -1.1403 -2.7976 0.3526
C 0.1086 -2.2721 -1.6412
H 0.4045 -2.5192 -2.6503
C 0.6594 0.4930 0.9012
C 0.2662 1.8413 0.2463
C 2.1347 0.9533 0.7955
C 0.1933 -0.7767 0.2631
C -1.0059 4.1928 0.1678
H -1.8039 4.8333 0.5335
H 0.3506 0.5269 1.9476
H -1.0876 4.0718 -0.9115
C -0.6667 -1.6345 0.9476
C -1.2280 -4.3846 -1.5783
H -1.8141 -3.4492 0.8893
H 2.5973 0.5989 -0.1241
C 1.6382 2.4091 0.6558
F -1.3368 -4.2695 -2.9070
C -0.7529 -3.1129 -0.9434

Harmonic vibrations (cm^-1): 6, 25, 40, 44, 89, 113, 146, 165, 204, 213, 228, 248, 273, 322, 371, 399, 410, 432, 445, 495, 507, 537, 585, 609, 642, 653, 700, 718, 757, 774, 804, 852, 857, 878, 926, 940, 952, 959, 977, 989, 993, 1021, 1036, 1089, 1096, 1097, 1108, 1133, 1177, 1185, 1206, 1207, 1224, 1240, 1248, 1262, 1272, 1308, 1325, 1331, 1342, 1359, 1394, 1453, 1454, 1475, 1486, 1507, 1561, 1628, 1669, 3042, 3064, 3069, 3072, 3077, 3130, 3142, 3147, 3159, 3177, 3183, 3208, 3211
Zero-point energy: 603 kJ/mol
Entropy at 298.15 K (vibrations below 60 cm^-1 counted as 60): 538.2 J/(mol K)
Rotational constants (GHz): 1.034, 0.167, 0.161